Bonds broken and formed, computed (isolated molecules, 298.15 K, bond dissociation enthalpies in kJ/mol, machine-learned potential, ±2 kJ/mol)

C=NC(=O)CC(F)(F)F + Cl → O=C(Cl)CC(F)(F)F + C=N
Broken: C-N in C=NC(=O)CC(F)(F)F 309, Cl-H in Cl 431
Formed: C-Cl in O=C(Cl)CC(F)(F)F 347, N-H in C=N 367
ΔH = 740 - 714 = 26 kJ/mol

CSCC(C)OC(=O)CC1CO1 + [H][H] → O=CCC1CO1 + CSCC(C)O
Broken: C-O in CSCC(C)OC(=O)CC1CO1 425, H-H in [H][H] 435
Formed: C-H in O=CCC1CO1 374, O-H in CSCC(C)O 451
ΔH = 860 - 825 = 35 kJ/mol

CC(=O)Nc1c[nH]c2cc(S)ccc12 + CCl → C + CC(=O)Nc1c[nH]c2cc(S)cc(Cl)c12
Broken: H-C in CC(=O)Nc1c[nH]c2cc(S)ccc12 470, C-Cl in CCl 350
Formed: H-C in C 438, C-Cl in CC(=O)Nc1c[nH]c2cc(S)cc(Cl)c12 409
ΔH = 820 - 847 = -27 kJ/mol

CC(=O)OOC(=O)CC(C)C + Cl → CC(=O)OOC(=O)C(Cl)C(C)C + [H][H]
Broken: C-H in CC(=O)OOC(=O)CC(C)C 400, Cl-H in Cl 431
Formed: C-Cl in CC(=O)OOC(=O)C(Cl)C(C)C 318, H-H in [H][H] 435
ΔH = 831 - 753 = 78 kJ/mol